# Computed conformers (isolated molecules, atoms numbered as in the SMILES, hydrogens last, machine-learned potential, ±0.4 kJ/mol)

## Nc1ccc([C@@H]2C[C@H]2/C=C/C(=O)O)cc1

conformer: shape | ΔE (kJ/mol)
1: H16-N1-C2-C3 -156°; C4-C5-C6-C7 143°; C7-C8-C9-C10 -147°; C9-C10-C11-O12 0°; C10-C11-O13-H26 180° | 0.0
2: H16-N1-C2-C3 -157°; C4-C5-C6-C7 128°; C7-C8-C9-C10 -147°; C9-C10-C11-O12 -1°; C10-C11-O13-H26 180° | 0.4
3: H16-N1-C2-C3 157°; C4-C5-C6-C7 29°; C7-C8-C9-C10 12°; C9-C10-C11-O12 -1°; C10-C11-O13-H26 180° | 4.0
4: H16-N1-C2-C3 27°; C4-C5-C6-C7 145°; C7-C8-C9-C10 23°; C9-C10-C11-O12 0°; C10-C11-O13-H26 180° | 6.2
5: H16-N1-C2-C3 -157°; C4-C5-C6-C7 -50°; C7-C8-C9-C10 27°; C9-C10-C11-O12 -180°; C10-C11-O13-H26 180° | 7.9

## Nc1ccc([C@@H]2C[C@@H]2/C=C/S)cc1

1: H14-N1-C2-C3 -156°; C4-C5-C6-C7 145°; C7-C8-C9-C10 147°; C9-C10-S11-H24 140° | 0.0
2: H14-N1-C2-C3 27°; C4-C5-C6-C7 -43°; C7-C8-C9-C10 147°; C9-C10-S11-H24 -2° | 0.2
3: H14-N1-C2-C3 -156°; C4-C5-C6-C7 141°; C7-C8-C9-C10 144°; C9-C10-S11-H24 -139° | 0.4
4: H14-N1-C2-C3 -156°; C4-C5-C6-C7 -41°; C7-C8-C9-C10 145°; C9-C10-S11-H24 -140° | 0.7

## Nc1ccc([C@@H]2C[C@H]2/C=C\S)cc1

1: H14-N1-C2-C3 -26°; C4-C5-C6-C7 -151°; C7-C8-C9-C10 140°; C9-C10-S11-H24 -3° | 0.0
2: H14-N1-C2-C3 27°; C4-C5-C6-C7 130°; C7-C8-C9-C10 -154°; C9-C10-S11-H24 171° | 3.8
3: H14-N1-C2-C3 26°; C4-C5-C6-C7 97°; C7-C8-C9-C10 129°; C9-C10-S11-H24 1° | 6.1
4: H14-N1-C2-C3 -27°; C4-C5-C6-C7 -151°; C7-C8-C9-C10 -73°; C9-C10-S11-H24 4° | 6.2
5: H14-N1-C2-C3 -27°; C4-C5-C6-C7 124°; C7-C8-C9-C10 -76°; C9-C10-S11-H24 -177° | 10.1

## Nc1ccc([C@@H]2C[C@@H]2/C=C/c2ccncc2)cc1

1: H19-N1-C2-C3 27°; C4-C5-C6-C7 141°; C7-C8-C9-C10 147°; C9-C10-C11-C12 -15° | 0.0
2: H19-N1-C2-C3 -156°; C4-C5-C6-C7 145°; C7-C8-C9-C10 146°; C9-C10-C11-C12 169° | 0.2

## Nc1ccc([C@@H]2C[C@@H]2/C=C\c2ccncc2)cc1

1: H19-N1-C2-C3 -156°; C4-C5-C6-C7 -38°; C7-C8-C9-C10 136°; C9-C10-C11-C12 141° | 0.0
2: H19-N1-C2-C3 -27°; C4-C5-C6-C7 149°; C7-C8-C9-C10 131°; C9-C10-C11-C12 144° | 0.0
3: H19-N1-C2-C3 -156°; C4-C5-C6-C7 -45°; C7-C8-C9-C10 164°; C9-C10-C11-C12 -148° | 0.1
4: H19-N1-C2-C3 156°; C4-C5-C6-C7 144°; C7-C8-C9-C10 163°; C9-C10-C11-C12 -147° | 0.1
5: H19-N1-C2-C3 156°; C4-C5-C6-C7 -46°; C7-C8-C9-C10 160°; C9-C10-C11-C12 37° | 0.2

## Nc1ccc([C@@H]2C[C@H]2/C=C\c2ccncc2)cc1

1: H19-N1-C2-C3 -157°; C4-C5-C6-C7 -153°; C7-C8-C9-C10 -175°; C9-C10-C11-C12 150° | 0.0
2: H19-N1-C2-C3 -28°; C4-C5-C6-C7 28°; C7-C8-C9-C10 -175°; C9-C10-C11-C12 149° | 0.2
3: H19-N1-C2-C3 157°; C4-C5-C6-C7 -153°; C7-C8-C9-C10 -174°; C9-C10-C11-C12 147° | 0.3
4: H19-N1-C2-C3 156°; C4-C5-C6-C7 32°; C7-C8-C9-C10 120°; C9-C10-C11-C12 -149° | 4.0